Calculated conformers (gas phase, atoms numbered as in the SMILES, hydrogens last, ±0.4 kJ/mol)

OB(O)OC[SiH3]

{"conformer": "1", "shape": "H7-O1-B2-O3 0°; O1-B2-O3-H8 -180°; O1-B2-O4-C5 2°; B2-O4-C5-Si6 96°", "delta_e_kj_per_mol": 0.00}
{"conformer": "2", "shape": "H7-O1-B2-O3 0°; O1-B2-O3-H8 180°; O1-B2-O4-C5 0°; B2-O4-C5-Si6 -179°", "delta_e_kj_per_mol": 0.22}
{"conformer": "3", "shape": "H7-O1-B2-O3 0°; O1-B2-O3-H8 180°; O1-B2-O4-C5 -2°; B2-O4-C5-Si6 148°", "delta_e_kj_per_mol": 0.51}

N#C[C@H]1CC[C@H](CN)C[C@@H]1CO

{"conformer": "1", "shape": "C5-C6-C7-N8 62°; C6-C7-N8-H21 -172°; C9-C10-C11-O12 -63°; C10-C11-O12-H28 -169°; C2 on C3 equatorial; C7 on C6 equatorial; C11 on C10 equatorial", "delta_e_kj_per_mol": 0.00}
{"conformer": "2", "shape": "C5-C6-C7-N8 175°; C6-C7-N8-H21 -168°; C9-C10-C11-O12 -62°; C10-C11-O12-H28 -170°; C2 on C3 equatorial; C7 on C6 equatorial; C11 on C10 equatorial", "delta_e_kj_per_mol": 0.35}
{"conformer": "3", "shape": "C5-C6-C7-N8 62°; C6-C7-N8-H21 -62°; C9-C10-C11-O12 -63°; C10-C11-O12-H28 -171°; C2 on C3 equatorial; C7 on C6 equatorial; C11 on C10 equatorial", "delta_e_kj_per_mol": 1.25}
{"conformer": "4", "shape": "C5-C6-C7-N8 -62°; C6-C7-N8-H21 -59°; C9-C10-C11-O12 -62°; C10-C11-O12-H28 -170°; C2 on C3 equatorial; C7 on C6 equatorial; C11 on C10 equatorial", "delta_e_kj_per_mol": 3.12}
{"conformer": "5", "shape": "C5-C6-C7-N8 -61°; C6-C7-N8-H21 -166°; C9-C10-C11-O12 -63°; C10-C11-O12-H28 -171°; C2 on C3 equatorial; C7 on C6 equatorial; C11 on C10 equatorial", "delta_e_kj_per_mol": 3.23}